**Bond lengths and angles, computed (gas phase, atoms numbered as in the SMILES, hydrogens last)**

NC(=O)[C@H]1OCC[C@@H]1NC(=O)c1cc2c(o1)NCCC2

| bond | length (Å) |
| --- | --- |
| N1-C2 | 1.353 |
| C2=O3 | 1.216 |
| C2-C4 | 1.535 |
| C4-O5 | 1.405 |
| O5-C6 | 1.422 |
| C6-C7 | 1.526 |
| C7-C8 | 1.535 |
| C8-N9 | 1.448 |
| N9-C10 | 1.351 |
| C10=O11 | 1.231 |
| C10-C12 | 1.459 |
| C12:C13 | 1.359 |
| C13:C14 | 1.427 |
| C14:C15 | 1.362 |
| C15:O16 | 1.347 |
| C15-N17 | 1.375 |
| N17-C18 | 1.467 |
| C18-C19 | 1.526 |
| C19-C20 | 1.534 |
| C8-C4 | 1.555 |
| O16:C12 | 1.385 |
| C20-C14 | 1.497 |
| N1-H21 | 1.004 |
| N1-H22 | 1.012 |
| C4-H23 | 1.089 |
| C6-H24 | 1.086 |
| C6-H25 | 1.091 |
| C7-H26 | 1.087 |
| C7-H27 | 1.091 |
| C8-H28 | 1.089 |
| N9-H29 | 1.005 |
| C13-H30 | 1.076 |
| N17-H31 | 1.009 |
| C18-H32 | 1.088 |
| C18-H33 | 1.096 |
| C19-H34 | 1.091 |
| C19-H35 | 1.089 |
| C20-H36 | 1.090 |
| C20-H37 | 1.092 |

| angle | value (degrees) |
| --- | --- |
| N1-C2-O3 | 124.4 |
| N1-C2-C4 | 112.9 |
| O3-C2-C4 | 122.7 |
| C2-C4-O5 | 112.1 |
| C2-C4-C8 | 110.6 |
| O5-C4-C8 | 106.1 |
| C4-O5-C6 | 106.0 |
| O5-C6-C7 | 104.0 |
| C6-C7-C8 | 103.3 |
| C7-C8-N9 | 111.3 |
| C7-C8-C4 | 103.1 |
| N9-C8-C4 | 113.0 |
| C8-N9-C10 | 121.0 |
| N9-C10-O11 | 122.7 |

NC(=O)[C@H]1OCC[C@@H]1S

| bond | length (Å) |
| --- | --- |
| N1-C2 | 1.347 |
| C2=O3 | 1.220 |
| C2-C4 | 1.518 |
| C4-O5 | 1.426 |
| O5-C6 | 1.435 |
| C6-C7 | 1.519 |
| C7-C8 | 1.523 |
| C8-S9 | 1.804 |
| C8-C4 | 1.531 |
| N1-H10 | 1.003 |
| N1-H11 | 1.003 |
| C4-H12 | 1.092 |
| C6-H13 | 1.087 |
| C6-H14 | 1.093 |
| C7-H15 | 1.088 |
| C7-H16 | 1.091 |
| C8-H17 | 1.091 |
| S9-H18 | 1.340 |

| angle | value (degrees) |
| --- | --- |
| N1-C2-O3 | 124.5 |
| N1-C2-C4 | 115.2 |
| O3-C2-C4 | 120.4 |
| C2-C4-O5 | 112.0 |
| C2-C4-C8 | 111.2 |
| O5-C4-C8 | 106.3 |
| C4-O5-C6 | 109.6 |
| O5-C6-C7 | 105.7 |
| C6-C7-C8 | 101.2 |
| C7-C8-S9 | 112.4 |
| C7-C8-C4 | 101.3 |
| S9-C8-C4 | 114.4 |